## Enthalpies of isomers, calculated (gas phase, 298.15 K)

### C15H19F3N2O3S (±0.04 eV)

isomer: relative enthalpy (eV)
- O=[N+]([O-])[C@@H]1CCSCC[C@@H]1NCCOc1cccc(C(F)(F)F)c1: 3.463
- O=C(Nc1csc(OC(F)(F)F)c1)N[C@@H]1CC[C@H]2CCCO[C@@H]2C1: 0.000

### C13H22N2OS (±0.012 eV)

- O[C@@H]([C@@H]1C[C@@H]2CCN[C@H]21)N1CC[C@@H]2CSC[C@@H]21: 0.967
- O[C@@H]([C@H]1C[C@@H]2CCN[C@@H]21)N1CC[C@@H]2CSC[C@H]21: 0.169
- O[C@@H]([C@H]1C[C@@H]2CCN[C@@H]21)N1CC[C@H]2CSC[C@@H]21: 0.168
- O[C@@H]([C@@H]1C[C@H]2CCN[C@H]21)N1CC[C@@H]2CSC[C@@H]21: 0.000

### C12H10N8 (±0.04 eV)

- CNc1cc(/C=C/c2nnnc3nnncc23)ccn1: 1.331
- Cc1nc(/N=N/c2cnnc(N)c2)cc2cnncc12: 0.000